## Bond dissociation enthalpy by substituent, calculated (gas phase, 298.15 K, machine-learned potential, ±0.6 kcal/mol)

| substituent | molecule | product | bond dissociation enthalpy (kcal/mol) |
| --- | --- | --- | --- |
| methoxy | COCSCSC | COC[S] + [CH2]SC | 66.0 |
| tert-butyl | CSCSCC(C)(C)C | [CH2]SC + CC(C)(C)C[S] | 66.4 |
| H | CSCSC | C[S] + [CH2]SC | 66.4 |
| methylthio | CSCSCSC | [CH2]SC + CSC[S] | 66.5 |
| carbamoyl | CSCSCC(N)=O | [CH2]SC + NC(=O)C[S] | 66.8 |
| dimethylamino | CSCSCN(C)C | [CH2]SC + CN(C)C[S] | 66.8 |
| ethyl | CCCSCSC | CCC[S] + [CH2]SC | 67.0 |
| isopropyl | CSCSCC(C)C | [CH2]SC + CC(C)C[S] | 67.0 |
| methyl | CCSCSC | CC[S] + [CH2]SC | 67.1 |
| aminomethyl | CSCSCCN | [CH2]SC + NCC[S] | 67.1 |
| formyl | CSCSCC=O | [CH2]SC + O=CC[S] | 67.2 |
| vinyl | C=CCSCSC | C=CC[S] + [CH2]SC | 67.3 |
| amino | CSCSCN | [CH2]SC + NC[S] | 67.3 |
| acetoxy | CSCSCOC(C)=O | [CH2]SC + CC(=O)OC[S] | 67.4 |
| hydroxymethyl | CSCSCCO | [CH2]SC + OCC[S] | 67.4 |
| fluoro | CSCSCF | [CH2]SC + FC[S] | 67.5 |
| mercapto | CSCSCS | [CH2]SC + [S]CS | 67.7 |
| cyclopropyl | CSCSCC1CC1 | [CH2]SC + [S]CC1CC1 | 68.0 |
| 2-hydroxyethyl | CSCSCCCO | [CH2]SC + OCCC[S] | 68.3 |
| hydroxy | CSCSCO | [CH2]SC + OC[S] | 68.3 |
| benzyl | CSCSCCc1ccccc1 | [CH2]SC + [S]CCc1ccccc1 | 68.5 |
| trifluoromethyl | CSCSCC(F)(F)F | [CH2]SC + FC(F)(F)C[S] | 68.6 |
| acetyl | CSCSCC(C)=O | [CH2]SC + CC(=O)C[S] | 68.9 |
| carboxy | CSCSCC(=O)O | [CH2]SC + O=C(O)C[S] | 69.0 |
| chloro | CSCSCCl | [CH2]SC + [S]CCl | 69.2 |
| methoxycarbonyl | COC(=O)CSCSC | COC(=O)C[S] + [CH2]SC | 69.2 |
| ethynyl | C#CCSCSC | C#CC[S] + [CH2]SC | 69.2 |
| bromo | CSCSCBr | [CH2]SC + [S]CBr | 69.5 |
| phenyl | CSCSCc1ccccc1 | [CH2]SC + [S]Cc1ccccc1 | 69.6 |
| 4-fluorophenyl | CSCSCc1ccc(F)cc1 | [CH2]SC + Fc1ccc(C[S])cc1 | 69.7 |
| nitro | CSCSC[N+](=O)[O-] | [CH2]SC + O=[N+]([O-])C[S] | 69.9 |
| cyano | CSCSCC#N | [CH2]SC + N#CC[S] | 70.0 |
| methylsulfonyl | CSCSCS(C)(=O)=O | [CH2]SC + CS(=O)(=O)C[S] | 70.6 |

| substituent | molecule | product | bond dissociation enthalpy (kcal/mol) |
| --- | --- | --- | --- |
| carbamoyl | Cc1ccc(C(N)=O)s1 | Cc1c[c]c(C(N)=O)s1 + [H] | 114.2 |
| 4-methylphenyl | Cc1ccc(-c2ccc(C)s2)cc1 | Cc1ccc(-c2[c]cc(C)s2)cc1 + [H] | 114.8 |
| phenyl | Cc1ccc(-c2ccccc2)s1 | Cc1c[c]c(-c2ccccc2)s1 + [H] | 114.8 |
| 4-nitrophenyl | Cc1ccc(-c2ccc([N+](=O)[O-])cc2)s1 | Cc1c[c]c(-c2ccc([N+](=O)[O-])cc2)s1 + [H] | 114.8 |
| 4-(trifluoromethyl)phenyl | Cc1ccc(-c2ccc(C(F)(F)F)cc2)s1 | Cc1c[c]c(-c2ccc(C(F)(F)F)cc2)s1 + [H] | 114.8 |
| acetyl | CC(=O)c1ccc(C)s1 | CC(=O)c1[c]cc(C)s1 + [H] | 115.0 |
| isopropyl | Cc1ccc(C(C)C)s1 | Cc1c[c]c(C(C)C)s1 + [H] | 115.0 |
| ethyl | CCc1ccc(C)s1 | CCc1[c]cc(C)s1 + [H] | 115.0 |
| benzyl | Cc1ccc(Cc2ccccc2)s1 | Cc1c[c]c(Cc2ccccc2)s1 + [H] | 115.1 |
| H | 2-methylthiophene, Cc1cccs1 | Cc1c[c]cs1 + [H] | 115.2 |
| vinyl | C=Cc1ccc(C)s1 | C=Cc1[c]cc(C)s1 + [H] | 115.4 |
| amino | Cc1ccc(N)s1 | Cc1c[c]c(N)s1 + [H] | 115.8 |
| acetamido | CC(=O)Nc1ccc(C)s1 | CC(=O)Nc1[c]cc(C)s1 + [H] | 115.9 |
| mercapto | Cc1ccc(S)s1 | Cc1c[c]c(S)s1 + [H] | 116.0 |
| acetoxy | CC(=O)Oc1ccc(C)s1 | CC(=O)Oc1[c]cc(C)s1 + [H] | 116.1 |
| hydroxy | Cc1ccc(O)s1 | Cc1c[c]c(O)s1 + [H] | 116.2 |
| trifluoromethyl | Cc1ccc(C(F)(F)F)s1 | Cc1c[c]c(C(F)(F)F)s1 + [H] | 116.8 |
| phenoxy | Cc1ccc(Oc2ccccc2)s1 | Cc1c[c]c(Oc2ccccc2)s1 + [H] | 116.9 |
| methylsulfonyl | Cc1ccc(S(C)(=O)=O)s1 | Cc1c[c]c(S(C)(=O)=O)s1 + [H] | 117.2 |

| substituent | molecule | product | bond dissociation enthalpy (kcal/mol) |
| --- | --- | --- | --- |
| cyclopropyl | O=C(OCC1CC1)c1cccc(C2CC2)c1 | O=C(OCC1CC1)c1c[c]cc(C2CC2)c1 + [H] | 111.6 |
| dimethylamino | CN(C)c1cccc(C(=O)OCC2CC2)c1 | CN(C)c1c[c]cc(C(=O)OCC2CC2)c1 + [H] | 112.4 |
| aminomethyl | NCc1cccc(C(=O)OCC2CC2)c1 | NCc1c[c]cc(C(=O)OCC2CC2)c1 + [H] | 112.5 |
| tert-butyl | CC(C)(C)c1cccc(C(=O)OCC2CC2)c1 | CC(C)(C)c1c[c]cc(C(=O)OCC2CC2)c1 + [H] | 112.6 |
| isopropyl | CC(C)c1cccc(C(=O)OCC2CC2)c1 | CC(C)c1c[c]cc(C(=O)OCC2CC2)c1 + [H] | 112.7 |
| amino | Nc1cccc(C(=O)OCC2CC2)c1 | Nc1c[c]cc(C(=O)OCC2CC2)c1 + [H] | 112.7 |
| ethyl | CCc1cccc(C(=O)OCC2CC2)c1 | CCc1c[c]cc(C(=O)OCC2CC2)c1 + [H] | 112.7 |
| methyl | Cc1cccc(C(=O)OCC2CC2)c1 | Cc1c[c]cc(C(=O)OCC2CC2)c1 + [H] | 112.7 |
| hydroxymethyl | O=C(OCC1CC1)c1cccc(CO)c1 | O=C(OCC1CC1)c1c[c]cc(CO)c1 + [H] | 112.8 |
| vinyl | C=Cc1cccc(C(=O)OCC2CC2)c1 | C=Cc1c[c]cc(C(=O)OCC2CC2)c1 + [H] | 112.8 |
| acetamido | CC(=O)Nc1cccc(C(=O)OCC2CC2)c1 | CC(=O)Nc1c[c]cc(C(=O)OCC2CC2)c1 + [H] | 112.8 |
| methylthio | CSc1cccc(C(=O)OCC2CC2)c1 | CSc1c[c]cc(C(=O)OCC2CC2)c1 + [H] | 112.8 |
| methoxy | COc1cccc(C(=O)OCC2CC2)c1 | COc1c[c]cc(C(=O)OCC2CC2)c1 + [H] | 112.8 |
| H | O=C(OCC1CC1)c1ccccc1 | O=C(OCC1CC1)c1c[c]ccc1 + [H] | 112.9 |
| mercapto | O=C(OCC1CC1)c1cccc(S)c1 | O=C(OCC1CC1)c1c[c]cc(S)c1 + [H] | 112.9 |
| hydroxy | O=C(OCC1CC1)c1cccc(O)c1 | O=C(OCC1CC1)c1c[c]cc(O)c1 + [H] | 112.9 |
| acetyl | CC(=O)c1cccc(C(=O)OCC2CC2)c1 | CC(=O)c1c[c]cc(C(=O)OCC2CC2)c1 + [H] | 113.0 |
| acetoxy | CC(=O)Oc1cccc(C(=O)OCC2CC2)c1 | CC(=O)Oc1c[c]cc(C(=O)OCC2CC2)c1 + [H] | 113.1 |
| bromo | O=C(OCC1CC1)c1cccc(Br)c1 | O=C(OCC1CC1)c1c[c]cc(Br)c1 + [H] | 113.1 |
| formyl | O=Cc1cccc(C(=O)OCC2CC2)c1 | O=Cc1c[c]cc(C(=O)OCC2CC2)c1 + [H] | 113.1 |
| carbamoyl | NC(=O)c1cccc(C(=O)OCC2CC2)c1 | NC(=O)c1c[c]cc(C(=O)OCC2CC2)c1 + [H] | 113.1 |
| chloro | O=C(OCC1CC1)c1cccc(Cl)c1 | O=C(OCC1CC1)c1c[c]cc(Cl)c1 + [H] | 113.2 |
| ethynyl | C#Cc1cccc(C(=O)OCC2CC2)c1 | C#Cc1c[c]cc(C(=O)OCC2CC2)c1 + [H] | 113.2 |
| methoxycarbonyl | COC(=O)c1cccc(C(=O)OCC2CC2)c1 | COC(=O)c1c[c]cc(C(=O)OCC2CC2)c1 + [H] | 113.3 |
| fluoro | O=C(OCC1CC1)c1cccc(F)c1 | O=C(OCC1CC1)c1c[c]cc(F)c1 + [H] | 113.3 |
| carboxy | O=C(O)c1cccc(C(=O)OCC2CC2)c1 | O=C(O)c1c[c]cc(C(=O)OCC2CC2)c1 + [H] | 113.4 |
| methylsulfonyl | CS(=O)(=O)c1cccc(C(=O)OCC2CC2)c1 | CS(=O)(=O)c1c[c]cc(C(=O)OCC2CC2)c1 + [H] | 113.5 |
| trifluoromethyl | O=C(OCC1CC1)c1cccc(C(F)(F)F)c1 | O=C(OCC1CC1)c1c[c]cc(C(F)(F)F)c1 + [H] | 113.6 |
| cyano | N#Cc1cccc(C(=O)OCC2CC2)c1 | N#Cc1c[c]cc(C(=O)OCC2CC2)c1 + [H] | 113.6 |
| nitro | O=C(OCC1CC1)c1cccc([N+](=O)[O-])c1 | O=C(OCC1CC1)c1c[c]cc([N+](=O)[O-])c1 + [H] | 113.8 |